# Calculated bonds broken and formed (gas phase, 298.15 K, bond dissociation enthalpies in kJ/mol, ±2 kJ/mol)

COC(=O)C(C)(C)CC(=O)O + BrBr (bromine) -> O=C(O)CBr + COC(=O)C(C)(C)Br
Broken: C-C in COC(=O)C(C)(C)CC(=O)O 320, Br-Br in BrBr (bromine) 192
Formed: C-Br in O=C(O)CBr 260, C-Br in COC(=O)C(C)(C)Br 252
ΔH = 512 - 512 = 0 kJ/mol

CC(=NO)[N+](=O)[O-] + BrBr (bromine) -> O=[N+]([O-])C(CBr)=NO + Br (hydrogen bromide)
Broken: C-H in CC(=NO)[N+](=O)[O-] 374, Br-Br in BrBr (bromine) 192
Formed: C-Br in O=[N+]([O-])C(CBr)=NO 225, H-Br in Br (hydrogen bromide) 365
ΔH = 566 - 590 = -24 kJ/mol